Bond dissociation enthalpies, computed (gas phase, 298.15 K, some bonds left out, ±0.5 kcal/mol)

**CC(=O)C(N)C(=O)OCS**

bond: radicals formed, bond dissociation enthalpy (kcal/mol)
- C-C: [CH3] (methyl radical) + NC([C]=O)C(=O)OCS, 86.6
- C-C: C[C]=O (acetyl radical) + N[CH]C(=O)OCS, 61.7
- C-N: CC(=O)[CH]C(=O)OCS + [NH2] (amino radical), 78.3
- C-O: CC(=O)C(N)[C]=O + [O]CS, 99.2
- C-S: [CH2]OC(=O)C(N)C(C)=O + [SH] (sulfanyl radical), 74.4
- C-H: [CH2]C(=O)C(N)C(=O)OCS + [H] (hydrogen atom), 95.6
- C-H: CC(=O)[C](N)C(=O)OCS + [H] (hydrogen atom), 71.7
- N-H: CC(=O)C([NH])C(=O)OCS + [H] (hydrogen atom), 101.8
- C-H: CC(=O)C(N)C(=O)O[CH]S + [H] (hydrogen atom), 97.6
- S-H: CC(=O)C(N)C(=O)OC[S] + [H] (hydrogen atom), 87.5

**CC(=O)COC(=O)C(C)N**

- C-C: [CH3] (methyl radical) + CC(N)C(=O)OC[C]=O, 85.8
- C-C: C[C]=O (acetyl radical) + [CH2]OC(=O)C(C)N, 82.2
- C-O: CC(=O)C[O] + CC(N)[C]=O, 98.9
- C-C: CC(=O)CO[C]=O + C[CH]N, 88.4
- C-C: CC(=O)COC(=O)[CH]N + [CH3] (methyl radical), 71.3
- C-N: C[CH]C(=O)OCC(C)=O + [NH2] (amino radical), 80.3
- C-H: [CH2]C(=O)COC(=O)C(C)N + [H] (hydrogen atom), 97.1
- C-H: CC(=O)[CH]OC(=O)C(C)N + [H] (hydrogen atom), 90.3
- C-H: C[C](N)C(=O)OCC(C)=O + [H] (hydrogen atom), 79.2
- C-H: [CH2]C(N)C(=O)OCC(C)=O + [H] (hydrogen atom), 102.6
- N-H: CC(=O)COC(=O)C(C)[NH] + [H] (hydrogen atom), 101.2

**CC(=O)COC(=O)C(N)C#N**

- C-C: [CH3] (methyl radical) + N#CC(N)C(=O)OC[C]=O, 86.5
- C-C: C[C]=O (acetyl radical) + [CH2]OC(=O)C(N)C#N, 82.6
- C-O: CC(=O)C[O] + N#CC(N)[C]=O, 100.3
- C-C: CC(=O)CO[C]=O + N#C[CH]N, 74.6
- C-N: CC(=O)COC(=O)[CH]C#N + [NH2] (amino radical), 75.3
- C-C: CC(=O)COC(=O)[CH]N + [C]#N, 95.2
- C-H: [CH2]C(=O)COC(=O)C(N)C#N + [H] (hydrogen atom), 96.7
- C-H: CC(=O)[CH]OC(=O)C(N)C#N + [H] (hydrogen atom), 93.4
- C-H: CC(=O)COC(=O)[C](N)C#N + [H] (hydrogen atom), 73.7
- N-H: CC(=O)COC(=O)C([NH])C#N + [H] (hydrogen atom), 102.9